Bond lengths and angles, calculated (isolated molecules, atoms numbered as in the SMILES, hydrogens last)

**COc1cc(OCc2cccc3cncc(OC)c23)ccc1NO**

bond,length (Å)
C1-O2,1.415
O2-C3,1.364
C3:C4,1.382
C4:C5,1.399
C5-O6,1.368
O6-C7,1.416
C7-C8,1.517
C8:C9,1.376
C9:C10,1.409
C10:C11,1.368
C11:C12,1.412
C12:C13,1.420
C13:N14,1.306
N14:C15,1.359
C15:C16,1.375
C16-O17,1.358
O17-C18,1.417
C16:C19,1.429
C5:C20,1.384
C20:C21,1.399
C21:C22,1.380
C22-N23,1.414
N23-O24,1.427
C22:C3,1.406
C19:C8,1.430
C19:C12,1.417
C1-H25,1.091
C1-H26,1.085
C1-H27,1.091
C4-H28,1.079
C7-H29,1.087
C7-H30,1.088
C9-H31,1.080
C10-H32,1.081
C11-H33,1.082
C13-H34,1.084
C15-H35,1.079
C18-H36,1.085
C18-H37,1.091
C18-H38,1.091
C20-H39,1.079
C21-H40,1.079
N23-H41,1.012
O24-H42,0.960

angle,value (degrees)
C1-O2-C3,116.7
O2-C3-C4,124.5
O2-C3-C22,114.9
C4-C3-C22,120.6
C3-C4-C5,119.7
C4-C5-O6,114.7
C4-C5-C20,120.3
O6-C5-C20,125.0
C5-O6-C7,117.3
O6-C7-C8,112.9
C7-C8-C9,118.8
C7-C8-C19,122.6
C9-C8-C19,118.6
C8-C9-C10,122.2

**O=C([C@@H]1CCOCS1)[C@@]12CCCCN(B(O)O)[C@@H]1C[C@H](NO)[C@@H]2O**

bond,length (Å)
O1=C2,1.210
C2-C3,1.527
C3-C4,1.525
C4-C5,1.520
C5-O6,1.419
O6-C7,1.396
C7-S8,1.814
C2-C9,1.538
C9-C10,1.537
C10-C11,1.537
C11-C12,1.528
C12-C13,1.524
C13-N14,1.461
N14-B15,1.425
B15-O16,1.378
B15-O17,1.371
N14-C18,1.451
C18-C19,1.543
C19-C20,1.531
C20-N21,1.457
N21-O22,1.439
C20-C23,1.526
C23-O24,1.432
S8-C3,1.823
C18-C9,1.567
C23-C9,1.536
C3-H25,1.091
C4-H26,1.089
C4-H27,1.094
C5-H28,1.098
C5-H29,1.087
C7-H30,1.096
C7-H31,1.086
C10-H32,1.092
C10-H33,1.089
C11-H34,1.092
C11-H35,1.094
C12-H36,1.093
C12-H37,1.093
C13-H38,1.088
C13-H39,1.093
O16-H40,0.958
O17-H41,0.966
C18-H42,1.088
C19-H43,1.089
C19-H44,1.087
C20-H45,1.092
N21-H46,1.016
O22-H47,0.959
C23-H48,1.091
O24-H49,0.961

angle,value (degrees)
O1-C2-C3,119.0
O1-C2-C9,123.1
C3-C2-C9,117.9
C2-C3-C4,111.5
C2-C3-S8,107.3
C4-C3-S8,109.9
C3-C4-C5,111.6
C4-C5-O6,113.1
C5-O6-C7,112.1
O6-C7-S8,113.2
C7-S8-C3,94.6
C2-C9-C10,107.1
C2-C9-C18,109.8
C2-C9-C23,107.1

**O=C([C@@H]1CCOCS1)[C@]12CCCCN(B(O)O)[C@@H]1C[C@H](NO)[C@@H]2O**

bond,length (Å)
O1=C2,1.216
C2-C3,1.524
C3-C4,1.524
C4-C5,1.519
C5-O6,1.420
O6-C7,1.393
C7-S8,1.815
C2-C9,1.524
C9-C10,1.530
C10-C11,1.533
C11-C12,1.530
C12-C13,1.529
C13-N14,1.470
N14-B15,1.428
B15-O16,1.376
B15-O17,1.368
N14-C18,1.446
C18-C19,1.529
C19-C20,1.531
C20-N21,1.449
N21-O22,1.439
C20-C23,1.536
C23-O24,1.427
S8-C3,1.825
C18-C9,1.564
C23-C9,1.578
C3-H25,1.093
C4-H26,1.092
C4-H27,1.088
C5-H28,1.087
C5-H29,1.098
C7-H30,1.096
C7-H31,1.086
C10-H32,1.091
C10-H33,1.095
C11-H34,1.092
C11-H35,1.091
C12-H36,1.093
C12-H37,1.091
C13-H38,1.088
C13-H39,1.095
O16-H40,0.958
O17-H41,0.963
C18-H42,1.094
C19-H43,1.091
C19-H44,1.087
C20-H45,1.093
N21-H46,1.014
O22-H47,0.959
C23-H48,1.088
O24-H49,0.963

angle,value (degrees)
O1-C2-C3,118.6
O1-C2-C9,121.7
C3-C2-C9,119.1
C2-C3-C4,111.4
C2-C3-S8,109.5
C4-C3-S8,109.5
C3-C4-C5,111.8
C4-C5-O6,113.0
C5-O6-C7,111.6
O6-C7-S8,113.8
C7-S8-C3,94.8
C2-C9-C10,113.0
C2-C9-C18,114.2
C2-C9-C23,104.2